**Dissociation curves (calculated, isolated molecules, molecules kept rigid in the shapes that they have in contact, zero with the same shapes far apart, ±0.4 kJ/mol)**

FC=S and dimethyl sulfide (CSC), C···S

distance (Å): energy (kJ/mol)
2.82: -9
3.02: -17
3.22: -19
3.42: -18
3.62: -15
3.92: -12
4.22: -9
4.72: -5
5.22: -3
6.22: -1
7.22: -1
9.22: 0

C=C=CC[SiH3] and pyridine (c1ccncc1), Si···C

3.27: -8
3.47: -15
3.67: -17
3.87: -16
4.07: -14
4.37: -11
4.67: -8
5.17: -5
5.67: -3
6.67: -1
7.67: -1
9.67: 0

C=C(C)C#[N+][O-] and hydrogen chloride (Cl), O···Cl

2.76: -9
2.96: -23
3.16: -26
3.36: -24
3.56: -21
3.86: -16
4.16: -12
4.66: -7
5.16: -5
6.16: -2
7.16: -1
9.16: 0